# Electron affinities of radicals, computed (isolated molecules, 298.15 K, ±0.02 eV)

{"radical": "[CH2]S(=O)(=O)C1C=CCOO1", "anion": "[CH2-]S(=O)(=O)C1C=CCOO1", "electron_affinity_ev": 2.502}
{"radical": "[NH]C(=O)C1C=CCOO1", "anion": "[NH-]C(=O)C1C=CCOO1", "electron_affinity_ev": 3.139}
{"radical": "[NH]CC1C=CCOO1", "anion": "[NH-]CC1C=CCOO1", "electron_affinity_ev": 1.149}
{"radical": "[O]C1C=CCOO1", "anion": "[O-]C1C=CCOO1", "electron_affinity_ev": 2.627}